## Electron affinities of radicals (computed, isolated molecules, 298.15 K, ±0.5 kcal/mol)

| radical | anion | electron affinity (kcal/mol) |
| --- | --- | --- |
| [O]N1CCC(C(=O)O)CC1 | O=C(O)C1CCN([O-])CC1 | 18.1 |
| O=C(O)[C]1CCN(O)CC1 | O=C(O)[C-]1CCN(O)CC1 | 40.1 |
| O=C(O)[C]1CCN(S)CC1 | O=C(O)[C-]1CCN(S)CC1 | 42.3 |
| O=C(O)C1CCN([S])CC1 | O=C(O)C1CCN([S-])CC1 | 43.4 |
| O=C[C]1CCN(C(=O)O)CC1 | O=C[C-]1CCN(C(=O)O)CC1 | 45.2 |
| O=C[C]1CCN(C(F)(F)F)CC1 | O=C[C-]1CCN(C(F)(F)F)CC1 | 46.3 |
| O=C(O)[C]1CCN([N+](=O)[O-])CC1 | O=C(O)[C-]1CCN([N+](=O)[O-])CC1 | 48.7 |
| [O]CC1CCN(C(=O)O)CC1 | O=C(O)N1CCC(C[O-])CC1 | 51.9 |
| [O]C1CCN(C(=O)O)CC1 | O=C(O)N1CCC([O-])CC1 | 55.2 |
| [O]C(=O)N1CCC(C2CC2)CC1 | O=C([O-])N1CCC(C2CC2)CC1 | 76.2 |
| [O]C(=O)N1CCC(Cc2ccccc2)CC1 | O=C([O-])N1CCC(Cc2ccccc2)CC1 | 77.3 |
| [O]C(=O)N1CCC(CO)CC1 | O=C([O-])N1CCC(CO)CC1 | 78.4 |
| [O]C(=O)N1CCC(O)CC1 | O=C([O-])N1CCC(O)CC1 | 79.0 |
| [O]C(=O)C1CCN(O)CC1 | O=C([O-])C1CCN(O)CC1 | 81.8 |
| [O]C(=O)N1CCC(Cl)CC1 | O=C([O-])N1CCC(Cl)CC1 | 82.0 |
| [O]C(=O)N1CCC(C=O)CC1 | O=CC1CCN(C(=O)[O-])CC1 | 82.4 |
| [O]C(=O)N1CCC(C(F)(F)F)CC1 | O=C([O-])N1CCC(C(F)(F)F)CC1 | 82.8 |
| [O]C(=O)C1CCN(S)CC1 | O=C([O-])C1CCN(S)CC1 | 84.2 |
| [O]C(=O)N1CCC([N+](=O)[O-])CC1 | O=C([O-])N1CCC([N+](=O)[O-])CC1 | 86.3 |
| [O]C(=O)C1CCN([N+](=O)[O-])CC1 | O=C([O-])C1CCN([N+](=O)[O-])CC1 | 91.0 |